# Enthalpies of isomers, computed (gas phase, 298.15 K)

## C8H10 (±0.18 kcal/mol)

isomer,relative enthalpy (kcal/mol)
C=C/C=C/C=C/C=C,0.0
C=C/C=C\C=C\C=C,1.5
C=C/C=C\C=C/C=C,3.2

## C8H16FN3 (±0.5 kcal/mol)

isomer,relative enthalpy (kcal/mol)
NN[C@@]1(F)CC[C@@H]2[C@@H](C[C@H]2N)C1,0.0
C=CN1C[C@@H](NC)[C@@H](F)CCN1,22.0

## C7H14N2O3 (±0.2 kcal/mol)

isomer,relative enthalpy (kcal/mol)
CN(C)[C@@H]1CCC[C@@H]([N+](=O)[O-])O1,0.0
CN(C)[C@@H]1CCC[C@H]([N+](=O)[O-])O1,2.6

## C11H9F3O2 (±0.3 kcal/mol)

isomer,relative enthalpy (kcal/mol)
O=C(O)c1cccc(/C=C/CC(F)(F)F)c1,0.0
O=C(O)c1cccc(/C=C\CC(F)(F)F)c1,1.7

## C15H23N3O5S (±0.3 kcal/mol)

isomer,relative enthalpy (kcal/mol)
COC(=O)[C@@H](O)[C@@]1([C@@H](C)CO)CS[C@@H](O)[C@@H]1CCc1cncnn1,0.0
COC(=O)[C@@H](O)[C@@]1([C@@H](C)CO)CS[C@H](O)[C@H]1CCc1cncnn1,0.5
COC(=O)[C@@H](O)[C@@]1([C@@H](C)CO)CS[C@H](O)[C@@H]1CCc1cncnn1,2.5
COC(=O)[C@@H](O)[C@@]1([C@@H](C)CO)CS[C@@H](O)[C@H]1CCc1cncnn1,3.1

## C9H7FO3S (±0.6 kcal/mol)

isomer,relative enthalpy (kcal/mol)
CS(=O)(=O)c1ccc2cc(F)oc2c1,0.0
CS(=O)(=O)c1cc2ccc(F)cc2o1,3.3

## C14H15N3OS2 (±0.3 kcal/mol)

isomer,relative enthalpy (kcal/mol)
c1cnc2ncc(SC[C@@]34CCOC[C@@H]3CS4)nc2c1,0.0
c1cnc2ncc(SC[C@@]34CCOC[C@H]3CS4)nc2c1,13.0

## C14H16O2 (±0.3 kcal/mol)

isomer,relative enthalpy (kcal/mol)
O=C(/C=C/Oc1ccccc1)CC1CCC1,0.0
O=C(/C=C\Oc1ccccc1)CC1CCC1,1.5